## Electron affinities of radicals (computed, isolated molecules, 298.15 K, from a machine-learned potential, ±2 kJ/mol)

radical: anion; electron affinity (kJ/mol)
COCC1O[C]1S(C)=O: COCC1O[C-]1S(C)=O; 189.0
[CH2]S(=O)C1OC1COC: [CH2-]S(=O)C1OC1COC; 195.8
COCC1O[C]1C#N: COCC1O[C-]1C#N; 198.6